Deprotonation enthalpies of OB(O)c1nnn[nH]1, calculated (gas phase, 298.15 K, ±1.9 kJ/mol):

ion formed: atom | deprotonation enthalpy (kJ/mol)
- OB(O)c1nnn[n-]1: N | 1376.4
- [O-]B(O)c1nnn[nH]1: O | 1418.1